**Calculated conformers (isolated molecules, atoms numbered as in the SMILES, hydrogens last, from a machine-learned potential, ±0.004 eV)**

CC[C@@](C)(Cl)CC(=O)c1ccnc(Cl)n1

conformer,shape,relative energy (eV)
1,C1-C2-C3-C4 177°; C2-C3-C6-C7 60°; C3-C6-C7-O8 2°; C6-C7-C9-C10 180°,0.000
2,C1-C2-C3-C4 -54°; C2-C3-C6-C7 -169°; C3-C6-C7-O8 -77°; C6-C7-C9-C10 -168°,0.010
3,C1-C2-C3-C4 67°; C2-C3-C6-C7 -60°; C3-C6-C7-O8 75°; C6-C7-C9-C10 166°,0.013
4,C1-C2-C3-C4 179°; C2-C3-C6-C7 63°; C3-C6-C7-O8 -79°; C6-C7-C9-C10 180°,0.019
5,C1-C2-C3-C4 -54°; C2-C3-C6-C7 66°; C3-C6-C7-O8 1°; C6-C7-C9-C10 180°,0.022

NC(=O)[C@@H](CCO)c1ccccc1

conformer,shape,relative energy (eV)
1,H14-N1-C2-O3 -168°; N1-C2-C4-C5 153°; C2-C4-C5-C6 -66°; C4-C5-C6-O7 -61°; C5-C6-O7-H21 177°,0.000
2,H14-N1-C2-O3 -165°; N1-C2-C4-C5 163°; C2-C4-C5-C6 -178°; C4-C5-C6-O7 58°; C5-C6-O7-H21 179°,0.001
3,H14-N1-C2-O3 -12°; N1-C2-C4-C5 169°; C2-C4-C5-C6 -179°; C4-C5-C6-O7 57°; C5-C6-O7-H21 180°,0.003
4,H14-N1-C2-O3 -11°; N1-C2-C4-C5 178°; C2-C4-C5-C6 -173°; C4-C5-C6-O7 58°; C5-C6-O7-H21 66°,0.009
5,H14-N1-C2-O3 10°; N1-C2-C4-C5 103°; C2-C4-C5-C6 -55°; C4-C5-C6-O7 -52°; C5-C6-O7-H21 -69°,0.031

O=C(OC[C@@H]1C[C@@H]1OC(F)(F)F)c1cccnc1

conformer,shape,relative energy (eV)
1,O1-C2-O3-C4 -1°; C2-O3-C4-C5 -76°; O3-C4-C5-C6 -71°; C6-C7-O8-C9 -163°; C7-O8-C9-F10 60°,0.000
2,O1-C2-O3-C4 1°; C2-O3-C4-C5 93°; O3-C4-C5-C6 -85°; C6-C7-O8-C9 -163°; C7-O8-C9-F10 -59°,0.009
3,O1-C2-O3-C4 1°; C2-O3-C4-C5 77°; O3-C4-C5-C6 151°; C6-C7-O8-C9 -178°; C7-O8-C9-F10 -66°,0.013
4,O1-C2-O3-C4 1°; C2-O3-C4-C5 75°; O3-C4-C5-C6 148°; C6-C7-O8-C9 -179°; C7-O8-C9-F10 176°,0.014
5,O1-C2-O3-C4 -1°; C2-O3-C4-C5 -180°; O3-C4-C5-C6 152°; C6-C7-O8-C9 84°; C7-O8-C9-F10 -66°,0.016

O=C(OC[C@@H]1C[C@H]1OC(F)(F)F)c1cccnc1

conformer,shape,relative energy (eV)
1,O1-C2-O3-C4 3°; C2-O3-C4-C5 76°; O3-C4-C5-C6 142°; C6-C7-O8-C9 154°; C7-O8-C9-F10 57°,0.000
2,O1-C2-O3-C4 -1°; C2-O3-C4-C5 -89°; O3-C4-C5-C6 156°; C6-C7-O8-C9 -87°; C7-O8-C9-F10 64°,0.007
3,O1-C2-O3-C4 4°; C2-O3-C4-C5 76°; O3-C4-C5-C6 142°; C6-C7-O8-C9 154°; C7-O8-C9-F10 57°,0.011
4,O1-C2-O3-C4 1°; C2-O3-C4-C5 92°; O3-C4-C5-C6 -82°; C6-C7-O8-C9 156°; C7-O8-C9-F10 178°,0.013
5,O1-C2-O3-C4 2°; C2-O3-C4-C5 91°; O3-C4-C5-C6 -84°; C6-C7-O8-C9 155°; C7-O8-C9-F10 -63°,0.023

C=C[C@@H](OC(=O)CN(C)C)SC

conformer,shape,relative energy (eV)
1,C1-C2-C3-O4 -5°; C2-C3-O4-C5 -137°; C3-O4-C5-O6 -1°; O4-C5-C7-N8 171°; C5-C7-N8-C9 67°,0.000
2,C1-C2-C3-O4 124°; C2-C3-O4-C5 -133°; C3-O4-C5-O6 -1°; O4-C5-C7-N8 175°; C5-C7-N8-C9 -64°,0.016
3,C1-C2-C3-O4 126°; C2-C3-O4-C5 -135°; C3-O4-C5-O6 -1°; O4-C5-C7-N8 177°; C5-C7-N8-C9 71°,0.042
4,C1-C2-C3-O4 133°; C2-C3-O4-C5 -149°; C3-O4-C5-O6 3°; O4-C5-C7-N8 -179°; C5-C7-N8-C9 65°,0.047
5,C1-C2-C3-O4 122°; C2-C3-O4-C5 -138°; C3-O4-C5-O6 -2°; O4-C5-C7-N8 93°; C5-C7-N8-C9 63°,0.056

O=C(O)c1cccnc1/C=N/C=C/C1CCSCC1

conformer,shape,relative energy (eV)
1,O1-C2-O3-H20 178°; O1-C2-C4-C5 2°; N8-C9-C10-N11 179°; C10-N11-C12-C13 180°; C12-C13-C14-C15 118°; C13 on C14 equatorial; hydrogen bond O3-H···N11 1.59 Å,0.000
2,O1-C2-O3-H20 180°; O1-C2-C4-C5 1°; N8-C9-C10-N11 179°; C10-N11-C12-C13 180°; C12-C13-C14-C15 5°; C13 on C14 equatorial; hydrogen bond O3-H···N11 1.59 Å,0.017
3,O1-C2-O3-H20 -7°; O1-C2-C4-C5 -58°; N8-C9-C10-N11 160°; C10-N11-C12-C13 178°; C12-C13-C14-C15 118°; C13 on C14 equatorial,0.159
4,O1-C2-O3-H20 -1°; O1-C2-C4-C5 162°; N8-C9-C10-N11 -26°; C10-N11-C12-C13 -180°; C12-C13-C14-C15 118°; C13 on C14 equatorial,0.254